**Enthalpies of isomers of C8H13N3O2S (calculated, isolated molecules, 298.15 K, ±3 kJ/mol)**

isomer: relative enthalpy (kJ/mol)
- OC[C@@]1(Cc2nnns2)CCCCO1: 89.7
- O=S(=O)(Nc1ccc[nH]1)[C@@H]1CCCN1: 0.0